Reaction thermochemistry (calculated, gas phase, 298.15 K, machine-learned potential, ±4 kJ/mol)

| reaction | type | heat of reaction (kJ/mol) |
| --- | --- | --- |
| CS(=O)(=O)c1ccc2cccc(S(C)(=O)=O)c2c1 + O[N+](=O)[O-] -> CS(=O)(=O)c1cc([N+](=O)[O-])c2cccc(S(C)(=O)=O)c2c1 + O | nitration of the aromatic ring with nitric acid | -98.9 |
| CS(=O)(=O)c1ccc2cccc(S(C)(=O)=O)c2c1 + ClCl -> CS(=O)(=O)c1cc(Cl)c2cccc(S(C)(=O)=O)c2c1 + Cl | chlorination of the aromatic ring | -116.4 |